## Geometry of CCCCCc1ccc(C)cc1, C12H18, computed (isolated molecules, Å, at the energy minimum)

Rotational constants (GHz): 1.566, 0.429, 0.387

30
C12H18
C -0.50 -1.32 -0.35
H 1.23 -2.31 2.40
C -0.21 -1.59 0.98
H -2.67 1.10 -1.52
C -0.75 3.98 0.82
H 4.05 -2.11 1.00
H 2.44 -2.35 -1.70
H 0.26 -1.42 -2.35
H -0.95 -1.38 1.74
H 3.78 -3.54 0.01
H -2.23 -1.28 -1.61
C 3.35 -2.93 0.80
H -1.99 1.53 0.84
H -0.68 5.03 0.54
H 0.23 3.68 1.20
H -1.46 3.90 1.64
C 0.47 -1.61 -1.31
H -0.45 3.22 -1.17
H -0.99 0.86 -1.96
C -1.17 3.11 -0.36
H 3.28 -3.53 1.70
H -2.13 3.46 -0.74
H -2.54 -0.83 0.06
C 2.00 -2.39 0.40
C 1.03 -2.11 1.35
C -1.82 -0.72 -0.76
C 1.70 -2.13 -0.94
C -1.28 1.64 0.02
H -0.31 1.30 0.41
C -1.71 0.76 -1.14